Enthalpies of isomers of C7H9F4NO2, computed (isolated molecules, 298.15 K, ±3 kJ/mol)

isomer	enthalpy above the lowest of these (kJ/mol)
N[C@@]12CCCO[C@@H]1[C@]2(F)OC(F)(F)F	11.6
COC(=O)C(F)(F)C(F)(F)[C@@H]1CCN1	0.0